Conformers (computed, gas phase, atoms numbered as in the SMILES, hydrogens last, from a machine-learned potential, ±0.4 kJ/mol)

CC(C)[C@H]1C(=O)NC(=O)[C@H]1CC#N

conformer: shape | relative energy (kJ/mol)
- 1: C1-C2-C4-C5 -49°; C8-C10-C11-C12 -173° | 0.00
- 2: C1-C2-C4-C5 53°; C8-C10-C11-C12 61° | 10.00
- 3: C1-C2-C4-C5 -60°; C8-C10-C11-C12 -164° | 10.96
- 4: C1-C2-C4-C5 75°; C8-C10-C11-C12 -74° | 12.09

CC(C)[C@H]1C(=O)NC(=O)[C@@H]1CC#N

- 1: C1-C2-C4-C5 177°; C8-C10-C11-C12 -67° | 0.00
- 2: C1-C2-C4-C5 175°; C8-C10-C11-C12 178° | 0.70
- 3: C1-C2-C4-C5 -49°; C8-C10-C11-C12 -67° | 3.15
- 4: C1-C2-C4-C5 56°; C8-C10-C11-C12 177° | 6.05
- 5: C1-C2-C4-C5 -58°; C8-C10-C11-C12 74° | 10.99

CC(C)(C)[C@@H]1C=C[C@H](N)C=C1

- 1: C1-C2-C5-C6 -57°; C7-C8-N9-H25 -56° | 0.00
- 2: C1-C2-C5-C6 -58°; C7-C8-N9-H25 177° | 9.58

CC(C)(C)[C@@H]1C=C[C@@H](N)C=C1

- 1: C1-C2-C5-C6 -177°; C7-C8-N9-H25 69° | 0.00
- 2: C1-C2-C5-C6 63°; C7-C8-N9-H25 -178° | 8.86

CS(=O)(=O)/C=C/C(=O)OCCCO

- 1: C1-S2-C5-C6 -119°; C5-C6-C7-O8 -5°; C6-C7-O9-C10 -180°; C7-O9-C10-C11 95°; O9-C10-C11-C12 -66°; hydrogen bond O13-H···O8 2.02 Å | 0.00
- 2: C1-S2-C5-C6 -117°; C5-C6-C7-O8 -3°; C6-C7-O9-C10 -180°; C7-O9-C10-C11 -180°; O9-C10-C11-C12 65° | 9.77
- 3: C1-S2-C5-C6 116°; C5-C6-C7-O8 2°; C6-C7-O9-C10 179°; C7-O9-C10-C11 -82°; O9-C10-C11-C12 180° | 11.10
- 4: C1-S2-C5-C6 -115°; C5-C6-C7-O8 -179°; C6-C7-O9-C10 179°; C7-O9-C10-C11 -81°; O9-C10-C11-C12 -59° | 11.22
- 5: C1-S2-C5-C6 117°; C5-C6-C7-O8 3°; C6-C7-O9-C10 -180°; C7-O9-C10-C11 -179°; O9-C10-C11-C12 -65° | 11.89

CS(=O)(=O)/C=C\C(=O)OCCCO

- 1: C1-S2-C5-C6 -83°; C5-C6-C7-O8 65°; C6-C7-O9-C10 176°; C7-O9-C10-C11 -76°; O9-C10-C11-C12 -71°; hydrogen bond O13-H···O3 2.02 Å | 0.00
- 2: C1-S2-C5-C6 -87°; C5-C6-C7-O8 -125°; C6-C7-O9-C10 175°; C7-O9-C10-C11 83°; O9-C10-C11-C12 68° | 7.54
- 3: C1-S2-C5-C6 84°; C5-C6-C7-O8 -60°; C6-C7-O9-C10 -175°; C7-O9-C10-C11 81°; O9-C10-C11-C12 179° | 8.60
- 4: C1-S2-C5-C6 -89°; C5-C6-C7-O8 -124°; C6-C7-O9-C10 -179°; C7-O9-C10-C11 80°; O9-C10-C11-C12 -179° | 10.31